# Reaction enthalpies from bond strengths (calculated, isolated molecules, 298.15 K, bond dissociation enthalpies in kJ/mol, from a machine-learned potential, ±2 kJ/mol)

CCCC(=O)OCOC + Br → CCCBr + COCOC=O; broken C-C in CCCC(=O)OCOC 388.0, Br-H in Br 364.7; formed C-Br in CCCBr 298.8, C-H in COCOC=O 407.4; ΔH 752.7 - 706.2 = 46.5 kJ/mol

CC1COC(Br)C1 + C → CCC1COC(Br)C1 + [H][H]; broken C-H in CC1COC(Br)C1 424.9, C-H in C 438.0; formed C-C in CCC1COC(Br)C1 375.3, H-H in [H][H] 435.4; ΔH 862.9 - 810.7 = 52.2 kJ/mol